# Isomers (calculated, gas phase, 298.15 K, ±1.1 kJ/mol)

## C8H9N7O

isomer: relative enthalpy (kJ/mol)
O/N=C/c1nc(CCc2cnncn2)n[nH]1: 5
O/N=C\c1nc(CCc2cnncn2)n[nH]1: 0

## C11H13BrO2

Br[C@H](CCOc1ccccc1)[C@H]1CO1: 1
Br[C@H](CCOc1ccccc1)[C@@H]1CO1: 0

## C18H30N2O4

CCO[C@H]1N[C@H](C(=O)[C@@]23CCNC[C@@H]2CCOC3)C[C@H]2COC[C@@H]21: 20
CCO[C@H]1N[C@H](C(=O)[C@@]23CCNC[C@H]2CCOC3)C[C@@H]2COC[C@@H]21: 11
CCO[C@H]1N[C@H](C(=O)[C@]23CCNC[C@@H]2CCOC3)C[C@@H]2COC[C@@H]21: 5
CCO[C@H]1N[C@H](C(=O)[C@]23CCNC[C@H]2CCOC3)C[C@@H]2COC[C@H]21: 0